## Calculated bond dissociation enthalpy by substituent (isolated molecules, 298.15 K, machine-learned potential, ±2 kJ/mol)

substituent  molecule                     product                             bond dissociation enthalpy (kJ/mol)
formyl       CN(CC=O)C(=O)Cc1ccccc1       CN([C]=O)CC=O + [CH2]c1ccccc1       313.9
methyl       CCN(C)C(=O)Cc1ccccc1         CCN(C)[C]=O + [CH2]c1ccccc1         309.3
acetoxy      CC(=O)OCN(C)C(=O)Cc1ccccc1   CC(=O)OCN(C)[C]=O + [CH2]c1ccccc1   318.4
phenyl       CN(Cc1ccccc1)C(=O)Cc1ccccc1  CN([C]=O)Cc1ccccc1 + [CH2]c1ccccc1  309.8
methoxy      COCN(C)C(=O)Cc1ccccc1        COCN(C)[C]=O + [CH2]c1ccccc1        304.9